Electron affinities of radicals, computed (isolated molecules, 298.15 K, ±0.03 eV):

radical	anion	electron affinity (eV)
[NH]C(O)Cc1ccc(C(F)(F)F)cc1	[NH-]C(O)Cc1ccc(C(F)(F)F)cc1	1.921
NC([O])Cc1ccc(C(F)(F)F)cc1	NC([O-])Cc1ccc(C(F)(F)F)cc1	2.614